# Computed electron affinities of radicals (gas phase, 298.15 K, machine-learned potential, ±1.9 kJ/mol)

radical: anion; electron affinity (kJ/mol)
- CP(C)CC([NH])=N: CP(C)CC(=N)[NH-]; 217
- [CH2]S(=O)C(=N)CCN: [CH2-]S(=O)C(=N)CCN; 216
- CS(=O)C(=N)CC[NH]: CS(=O)C(=N)CC[NH-]; 170
- CSC(=N)CB([O])O: CSC(=N)CB([O-])O; 328
- C[Si](C)(C)C(=N)C[S]: C[Si](C)(C)C(=N)C[S-]; 242
- N#C[CH]C(=N)CC(N)=O: N#C[CH-]C(=N)CC(N)=O; 287
- N#CCC(=N)[CH]C(N)=O: N#CCC(=N)[CH-]C(N)=O; 266
- N#CCC(=N)CC([NH])=O: N#CCC(=N)CC([NH-])=O; 343
- N#C[CH]CC(=N)C1CO1: N#C[CH-]CC(=N)C1CO1; 180
- N=C(Br)[CH]C(N)=O: N=C(Br)[CH-]C(N)=O; 270
- [NH]C(=O)CC(=N)Br: N=C(Br)CC([NH-])=O; 347
- N=C(C=O)CB([O])O: N=C(C=O)CB([O-])O; 339